## Conformers, calculated (gas phase, atoms numbered as in the SMILES, hydrogens last, from a machine-learned potential, ±0.1 kcal/mol)

### O=C(Nc1cc(O)c(Br)nn1)[C@H]1C[C@H]2CN[C@@H]3CCCC[C@]231

conformer: shape | energy above the lowest (kcal/mol)
- 1: O1-C2-N3-C4 -2°; C2-N3-C4-C5 0°; C5-C6-O7-H25 180°; O1-C2-C12-C13 -17°; N16 on C17 equatorial; C12 on C22 equatorial; C14 on C22 axial; hydrogen bond N16-H···O1 2.25 Å | 0.00
- 2: O1-C2-N3-C4 6°; C2-N3-C4-C5 -16°; C5-C6-O7-H25 180°; O1-C2-C12-C13 137°; hydrogen bond N3-H···N16 1.98 Å | 1.04
- 3: O1-C2-N3-C4 -9°; C2-N3-C4-C5 8°; C5-C6-O7-H25 180°; O1-C2-C12-C13 -16°; N16 on C17 axial; C12 on C22 axial; C14 on C22 equatorial | 2.50
- 4: O1-C2-N3-C4 3°; C2-N3-C4-C5 -13°; C5-C6-O7-H25 180°; O1-C2-C12-C13 132°; hydrogen bond N3-H···N16 1.94 Å | 2.58

### C=C(C)NC(N)=S

- 1: C1-C2-N4-C5 31°; C2-N4-C5-N6 3°; N4-C5-N6-H14 18° | 0.00
- 2: C1-C2-N4-C5 -116°; C2-N4-C5-N6 8°; N4-C5-N6-H14 170° | 2.38
- 3: C1-C2-N4-C5 -3°; C2-N4-C5-N6 178°; N4-C5-N6-H14 -33° | 3.61

### C=CC[C@](O)(C[Si](C)(C)C)OC

- 1: C1-C2-C3-C4 -122°; C2-C3-C4-O5 -173°; C3-C4-O5-H18 -172°; C3-C4-C6-Si7 -168°; C4-C6-Si7-C8 -161° | 0.00
- 2: C1-C2-C3-C4 128°; C2-C3-C4-O5 68°; C3-C4-O5-H18 -170°; C3-C4-C6-Si7 -77°; C4-C6-Si7-C8 44° | 0.70
- 3: C1-C2-C3-C4 -129°; C2-C3-C4-O5 -176°; C3-C4-O5-H18 -177°; C3-C4-C6-Si7 75°; C4-C6-Si7-C8 -52° | 1.16
- 4: C1-C2-C3-C4 134°; C2-C3-C4-O5 61°; C3-C4-O5-H18 53°; C3-C4-C6-Si7 -70°; C4-C6-Si7-C8 172° | 1.47
- 5: C1-C2-C3-C4 -102°; C2-C3-C4-O5 -47°; C3-C4-O5-H18 59°; C3-C4-C6-Si7 -56°; C4-C6-Si7-C8 -164° | 2.37

### C[C@H](C#N)C1CC1

- 1: C1-C2-C5-C6 83° | 0.00
- 2: C1-C2-C5-C6 -154° | 0.18
- 3: C1-C2-C5-C6 -34° | 1.78

### CS(=O)(=O)c1cnn(C(=O)c2cncnc2)n1

- 1: C1-S2-C5-C6 142°; N7-N8-C9-O10 -159°; N8-C9-C11-C12 -153° | 0.00
- 2: C1-S2-C5-C6 120°; N7-N8-C9-O10 -13°; N8-C9-C11-C12 -32° | 0.24
- 3: C1-S2-C5-C6 -129°; N7-N8-C9-O10 14°; N8-C9-C11-C12 -153° | 0.26
- 4: C1-S2-C5-C6 -137°; N7-N8-C9-O10 -165°; N8-C9-C11-C12 33° | 0.29